Calculated vibrations of CC#CCC(=O)SC[N+](=O)[O-], C6H7NO3S (isolated molecules, harmonic):

Frequencies (harmonic, cm-1): 14, 19, 23, 55, 63, 81, 189, 214, 244, 273, 341, 362, 435, 447, 503, 541, 586, 599, 692, 805, 832, 904, 910, 922, 1056, 1059, 1101, 1177, 1225, 1246, 1294, 1325, 1388, 1420, 1426, 1448, 1490, 1492, 1626, 1764, 2326, 3051, 3052, 3102, 3103, 3127, 3130, 3187
Zero-point energy: 333.0 kJ/mol
Entropy at 298.15 K (vibrations below 60 cm^-1 counted as 60): 476.0 J/(mol K)
Rotational constants (GHz): 2.021, 0.467, 0.418